**Isomers of C13H23NOS (calculated, isolated molecules, 298.15 K, from a machine-learned potential, ±1.1 kJ/mol)**

isomer: enthalpy above the lowest of these (kJ/mol)
C1COCC[C@H]2CC[C@H]3CNCS[C@@H]3[C@H]2C1: 0.0
C1COCC[C@H]2CC[C@@H]3CNCS[C@H]3[C@@H]2C1: 0.2
C1COCC[C@H]2CC[C@H]3CNCS[C@@H]3[C@@H]2C1: 23.6
C1COCC[C@H]2CC[C@H]3CNCS[C@H]3[C@@H]2C1: 26.5